Bonds broken and formed, computed (isolated molecules, 298.15 K, bond dissociation enthalpies in kcal/mol, machine-learned potential, ±0.5 kcal/mol)

C=CC1CCN(C(N)=O)CC1 + hydrogen, [H][H] → ethylene, C=C + NC(=O)N1CCCCC1: ΔH -6.0 kcal/mol
  broken: C-C in C=CC1CCN(C(N)=O)CC1 99.3, H-H in hydrogen, [H][H] 104.1
  formed: C-H in ethylene, C=C 110.5, C-H in NC(=O)N1CCCCC1 98.9

CCC=CC(=O)CS + ammonia, N → NCCC=CC(=O)CS + hydrogen, [H][H]: ΔH 18.6 kcal/mol
  broken: C-H in CCC=CC(=O)CS 102.4, N-H in ammonia, N 107.2
  formed: C-N in NCCC=CC(=O)CS 86.9, H-H in hydrogen, [H][H] 104.1